Reaction enthalpies from bond strengths, calculated (gas phase, 298.15 K, bond dissociation enthalpies in kJ/mol, from a machine-learned potential, ±2 kJ/mol):

O=C1CCCCN1[N+](=O)[O-] + O -> O=C1CC(O)CCN1[N+](=O)[O-] + [H][H]; broken C-H in O=C1CCCCN1[N+](=O)[O-] 416.6, O-H in O 496.4; formed C-O in O=C1CC(O)CCN1[N+](=O)[O-] 402.0, H-H in [H][H] 435.4; ΔH 913.0 - 837.4 = 75.6 kJ/mol